Conformers, calculated (isolated molecules, atoms numbered as in the SMILES, hydrogens last, machine-learned potential, ±0.1 kcal/mol)

C=C(C)CC(=S)c1ccco1:

{"conformer": "1", "shape": "C1-C2-C4-C5 -107°; C2-C4-C5-S6 -97°; C4-C5-C7-C8 -172°", "energy_above_the_lowest_kcal_per_mol": 0.00}
{"conformer": "2", "shape": "C1-C2-C4-C5 14°; C2-C4-C5-S6 -104°; C4-C5-C7-C8 -173°", "energy_above_the_lowest_kcal_per_mol": 0.30}
{"conformer": "3", "shape": "C1-C2-C4-C5 113°; C2-C4-C5-S6 -87°; C4-C5-C7-C8 -173°", "energy_above_the_lowest_kcal_per_mol": 0.55}
{"conformer": "4", "shape": "C1-C2-C4-C5 -130°; C2-C4-C5-S6 -107°; C4-C5-C7-C8 0°", "energy_above_the_lowest_kcal_per_mol": 0.65}

C=CC(=S)CC#N:

{"conformer": "1", "shape": "C1-C2-C3-S4 179°; C2-C3-C5-C6 -66°", "energy_above_the_lowest_kcal_per_mol": 0.00}
{"conformer": "2", "shape": "C1-C2-C3-S4 1°; C2-C3-C5-C6 51°", "energy_above_the_lowest_kcal_per_mol": 1.14}

C=CC(=S)CC(F)F:

{"conformer": "1", "shape": "C1-C2-C3-S4 -175°; C2-C3-C5-C6 -97°; C3-C5-C6-F7 66°", "energy_above_the_lowest_kcal_per_mol": 0.00}
{"conformer": "2", "shape": "C1-C2-C3-S4 175°; C2-C3-C5-C6 -75°; C3-C5-C6-F7 176°", "energy_above_the_lowest_kcal_per_mol": 1.15}
{"conformer": "3", "shape": "C1-C2-C3-S4 10°; C2-C3-C5-C6 -92°; C3-C5-C6-F7 -179°", "energy_above_the_lowest_kcal_per_mol": 1.29}
{"conformer": "4", "shape": "C1-C2-C3-S4 -10°; C2-C3-C5-C6 -67°; C3-C5-C6-F7 176°", "energy_above_the_lowest_kcal_per_mol": 2.62}
{"conformer": "5", "shape": "C1-C2-C3-S4 0°; C2-C3-C5-C6 -74°; C3-C5-C6-F7 64°", "energy_above_the_lowest_kcal_per_mol": 2.88}

C=CC(=S)CN(C)C:

{"conformer": "1", "shape": "C1-C2-C3-S4 178°; C2-C3-C5-N6 -60°; C3-C5-N6-C7 175°", "energy_above_the_lowest_kcal_per_mol": 0.00}
{"conformer": "2", "shape": "C1-C2-C3-S4 5°; C2-C3-C5-N6 48°; C3-C5-N6-C7 70°", "energy_above_the_lowest_kcal_per_mol": 0.37}
{"conformer": "3", "shape": "C1-C2-C3-S4 172°; C2-C3-C5-N6 -93°; C3-C5-N6-C7 -65°", "energy_above_the_lowest_kcal_per_mol": 1.98}
{"conformer": "4", "shape": "C1-C2-C3-S4 -4°; C2-C3-C5-N6 -86°; C3-C5-N6-C7 64°", "energy_above_the_lowest_kcal_per_mol": 2.64}
{"conformer": "5", "shape": "C1-C2-C3-S4 3°; C2-C3-C5-N6 -100°; C3-C5-N6-C7 -171°", "energy_above_the_lowest_kcal_per_mol": 3.94}

C=CC(=S)COc1ccccc1:

{"conformer": "1", "shape": "C1-C2-C3-S4 170°; C2-C3-C5-O6 -43°; C3-C5-O6-C7 -71°; C5-O6-C7-C8 -4°", "energy_above_the_lowest_kcal_per_mol": 0.00}
{"conformer": "2", "shape": "C1-C2-C3-S4 -7°; C2-C3-C5-O6 -27°; C3-C5-O6-C7 -73°; C5-O6-C7-C8 180°", "energy_above_the_lowest_kcal_per_mol": 0.17}
{"conformer": "3", "shape": "C1-C2-C3-S4 173°; C2-C3-C5-O6 -60°; C3-C5-O6-C7 -180°; C5-O6-C7-C8 -1°", "energy_above_the_lowest_kcal_per_mol": 0.87}
{"conformer": "4", "shape": "C1-C2-C3-S4 -175°; C2-C3-C5-O6 61°; C3-C5-O6-C7 -178°; C5-O6-C7-C8 -178°", "energy_above_the_lowest_kcal_per_mol": 0.89}
{"conformer": "5", "shape": "C1-C2-C3-S4 9°; C2-C3-C5-O6 38°; C3-C5-O6-C7 -177°; C5-O6-C7-C8 179°", "energy_above_the_lowest_kcal_per_mol": 1.40}

C=CC(=S)CS(C)(=O)=O:

{"conformer": "1", "shape": "C1-C2-C3-S4 175°; C2-C3-C5-S6 86°; C3-C5-S6-C7 64°", "energy_above_the_lowest_kcal_per_mol": 0.00}
{"conformer": "2", "shape": "C1-C2-C3-S4 -9°; C2-C3-C5-S6 75°; C3-C5-S6-C7 62°", "energy_above_the_lowest_kcal_per_mol": 0.85}
{"conformer": "3", "shape": "C1-C2-C3-S4 -178°; C2-C3-C5-S6 -81°; C3-C5-S6-C7 -160°", "energy_above_the_lowest_kcal_per_mol": 2.27}
{"conformer": "4", "shape": "C1-C2-C3-S4 173°; C2-C3-C5-S6 -96°; C3-C5-S6-C7 60°", "energy_above_the_lowest_kcal_per_mol": 3.03}
{"conformer": "5", "shape": "C1-C2-C3-S4 -7°; C2-C3-C5-S6 72°; C3-C5-S6-C7 171°", "energy_above_the_lowest_kcal_per_mol": 3.32}